Computed proton affinities (gas phase, 298.15 K, ±0.02 eV)

**COC(=O)C=CS**

| ion formed | atom | proton affinity (eV) |
| --- | --- | --- |
| COC(=[OH+])C=CS | O | 8.755 |
| C[OH+]C(=O)C=CS | O | 7.847 |

**COC(=O)C=CS(C)=O**

| ion formed | atom | proton affinity (eV) |
| --- | --- | --- |
| COC(=O)C=CS(C)=[OH+] | O | 9.396 |
| C[OH+]C(=O)C=CS(C)=O | O | 7.701 |

**COC(=O)C=CSC**

| ion formed | atom | proton affinity (eV) |
| --- | --- | --- |
| COC(=[OH+])C=CSC | O | 9.064 |
| COC(=O)C=C[SH+]C | S | 8.582 |